# Tautomers (calculated, gas phase, 298.15 K, ±0.011 to 0.04 eV)

tautomer A: tautomer B, ΔH (A to B) (eV), ΔG (A to B) (eV)
- CC(=O)C1=C(O)OC(N(C)C)C1: CC(=O)C1CC(N(C)C)OC1=O, -0.307, -0.310
- C=C(O)C1CC(N(C)C)OC1=O: CC(=O)C1CC(N(C)C)OC1=O, -0.552, -0.584
- CC(O)=C1CC(N(C)C)OC1=O: CC(=O)C1CC(N(C)C)OC1=O, -0.110, -0.132
- C=C(O)C1=C(O)OC(N(C)C)C1: CC(=O)C1CC(N(C)C)OC1=O, -1.163, -1.187
- COC1(C(=N)O)CCC(N)(F)CC(OC(F)(F)F)O1: COC1(C(N)=O)CCC(N)(F)CC(OC(F)(F)F)O1, -0.675, -0.698
- CC(O)=NCC=CCO: CC(=O)NCC=CCO, -0.661, -0.604
- C=C(O)NCC=CCO: CC(=O)NCC=CCO, -1.164, -1.133
- COCOC(O)c1nc[nH]n1: COCOC(O)c1ncn[nH]1, 0.000, -0.008
- COCOC(O)c1nnc[nH]1: COCOC(O)c1ncn[nH]1, -0.200, -0.232
- C=C(O)COC=C[Si](C)(C)C: CC(=O)COC=C[Si](C)(C)C, -0.503, -0.523
- CC(O)=COC=C[Si](C)(C)C: CC(=O)COC=C[Si](C)(C)C, -0.411, -0.398
- OC1=C(c2ccccc2)CC(C(F)(F)F)CC1: O=C1CCC(C(F)(F)F)CC1c1ccccc1, -0.188, -0.174
- OC1=CCC(C(F)(F)F)CC1c1ccccc1: O=C1CCC(C(F)(F)F)CC1c1ccccc1, -0.332, -0.318
- C=C(O)CO: CC(O)=CO, -0.156, -0.172
- CC(O)C=O: CC(O)=CO, 0.245, 0.235
- CC(=O)CO: CC(O)=CO, 0.432, 0.454
- C=C(O)NC1C=C(O)N(S)CC1: CC(=O)NC1CCN(S)C(=O)C1, -1.872, -1.927
- CC(=O)NC1C=C(O)N(S)CC1: CC(=O)NC1CCN(S)C(=O)C1, -0.723, -0.749
- C=C(O)NC1CCN(S)C(=O)C1: CC(=O)NC1CCN(S)C(=O)C1, -1.084, -1.115
- CC(O)=NC1CCN(S)C(=O)C1: CC(=O)NC1CCN(S)C(=O)C1, -0.539, -0.549
- C=C(O)OCC=CC(=O)OC: COC(=O)C=CCOC(C)=O, -1.156, -1.186
- CNC(O)=CC1CO1: CNC(=O)CC1CO1, -0.857, -0.916
- CN=C(O)CC1CO1: CNC(=O)CC1CO1, -0.597, -0.626
- C=C1CC=CC(=O)C1=CC: C=Cc1c(C)cccc1O, -0.884, -0.869
- C=CC1C(=O)C=CC=C1C: C=Cc1c(C)cccc1O, -0.876, -0.854
- C=CC1C(=C)C=CC=C1O: C=Cc1c(C)cccc1O, -1.378, -1.372
- C=CC1=C(O)CC=CC1=C: C=Cc1c(C)cccc1O, -1.065, -1.066
- C=CC(N=CCCCl)c1ccc(C(F)(F)F)cc1: C=CC(NC=CCCl)c1ccc(C(F)(F)F)cc1, 0.128, 0.147